## Heats of reaction (computed, gas phase, 298.15 K, from a machine-learned potential, ±2 kJ/mol)

reaction: type, heat of reaction (kJ/mol)
CSC(=CCCl)C1CC1 + [H][H] ⇌ CSC(=CCCl)C(C)C: opening of the three-membered ring with hydrogen, -152.8